Computed positions (Å) and forces (kcal/mol/Å, ±0.2), distorted molecules. Atoms in the order of the SMILES, hydrogens last

FC(F)(F)OC/N=C\CCl:

Energy above the relaxed shape: 5.5 kcal/mol

atom  x (Å)   y (Å)   z (Å)   Fx (kcal/mol/Å)  Fy (kcal/mol/Å)  Fz (kcal/mol/Å)
F1    -0.163  0.574   -2.732  -11.3            18.8             31.1
C2    -0.485  1.137   -1.526  16.6             -47.7            -10.0
F3    0.626   1.682   -1.028  -0.9             5.6              -2.9
F4    -1.377  2.069   -1.693  -8.8             19.2             -9.2
O5    -0.947  0.139   -0.732  3.4              9.0              2.1
C6    -1.239  0.535   0.638   18.0             -50.4            13.6
N7    -0.254  0.185   1.671   9.2              -16.5            -38.1
C8    0.728   -0.618  1.431   -11.2            24.5             18.8
C9    1.173   -1.385  0.202   -42.7            11.9             -12.0
Cl10  2.337   -2.591  0.637   15.1             -15.2            6.0
H11   -2.148  -0.007  0.899   -0.2             4.8              -2.5
H12   -1.377  1.567   0.710   -7.9             37.1             -2.3
H13   1.374   -0.745  2.290   3.5              -5.0             2.3
H14   0.273   -1.879  -0.225  19.5             6.3              1.5
H15   1.614   -0.724  -0.543  -2.4             -2.3             1.7

N/C=C\[C@@H](C=O)c1ccc(F)cc1:

Energy above the relaxed shape: 49.2 kcal/mol

atom  x (Å)   y (Å)   z (Å)   Fx (kcal/mol/Å)  Fy (kcal/mol/Å)  Fz (kcal/mol/Å)
N1    -0.732  1.672   -3.218  65.6             52.8             18.8
C2    -1.565  0.813   -2.561  131.4            8.2              138.2
C3    -1.236  0.262   -1.284  13.4             42.2             -67.1
C4    0.142   0.541   -0.565  -28.7            0.1              -77.6
C5    0.058   1.970   -0.210  -63.1            -47.7            98.5
O6    0.494   2.880   -0.785  39.0             71.4             -55.2
C7    0.326   -0.344  0.568   142.8            -36.2            -54.4
C8    -0.572  -0.604  1.466   -82.5            4.9              75.8
C9    -0.314  -1.370  2.608   59.2             -41.5            -32.8
C10   0.919   -2.053  2.637   -52.7            22.9             46.1
F11   1.179   -2.800  3.744   3.2              2.1              -19.5
C12   1.872   -1.850  1.671   101.7            -94.7            70.3
C13   1.659   -1.068  0.672   -59.5            106.4            -110.5
H14   0.096   2.276   -2.710  -70.4            -54.6            -28.6
H15   -1.110  2.206   -3.977  -4.4             -2.7             -2.7
H16   -2.410  0.573   -2.989  -96.7            -27.4            -52.3
H17   -1.898  -0.441  -0.856  -11.8            -11.7            9.1
H18   0.924   0.485   -1.359  -5.6             -8.7             15.6
H19   -0.574  2.117   0.758   15.6             0.2              -23.9
H20   -1.560  -0.136  1.428   6.5              -2.9             -4.4
H21   -1.068  -1.692  3.247   -24.6            -0.7             28.8
H22   2.921   -2.368  1.735   -52.2            18.9             3.8
H23   2.437   -0.916  -0.133  -25.9            -1.3             24.0

CC(C)COC(=O)OCC(N)=O:

Energy above the relaxed shape: 39.3 kcal/mol

atom  x (Å)   y (Å)   z (Å)   Fx (kcal/mol/Å)  Fy (kcal/mol/Å)  Fz (kcal/mol/Å)
C1    0.034   0.785   2.792   -51.7            -68.5            46.6
C2    1.244   0.913   1.984   73.1             -9.5             45.0
C3    2.154   2.088   2.570   48.1             -120.1           -78.3
C4    0.958   1.154   0.589   23.1             31.6             -76.0
O5    0.257   -0.014  0.114   -26.5            12.4             -45.2
C6    -0.156  0.084   -1.178  74.7             71.2             -85.2
O7    0.198   1.009   -2.037  -43.0            -79.1            98.7
O8    -0.740  -1.026  -1.582  -11.1            -4.9             1.8
C9    -1.186  -1.105  -2.994  -8.0             51.7             50.4
C10   -1.945  -2.355  -3.165  2.7              9.4              50.5
N11   -2.218  -3.130  -2.098  25.1             8.6              50.8
O12   -2.355  -2.530  -4.252  -30.0            -27.1            -81.0
H13   -0.654  -0.127  2.467   29.5             48.2             9.1
H14   -0.504  1.705   2.766   -18.6            13.2             -0.8
H15   0.236   0.554   3.892   0.9              9.8              -32.5
H16   1.826   -0.052  2.056   -8.5             21.3             -2.5
H17   3.074   2.100   1.918   -18.4            6.8              16.5
H18   1.646   2.921   2.459   -51.4            98.4             -2.5
H19   2.451   1.844   3.529   8.2              -4.1             46.3
H20   0.394   2.088   0.381   -6.7             -15.5            9.0
H21   1.878   1.345   -0.085  -25.2            -17.3            27.0
H22   -1.847  -0.202  -3.182  19.0             -28.4            1.4
H23   -0.349  -1.091  -3.653  14.5             2.8              -7.6
H24   -2.633  -4.027  -2.226  -4.9             -4.5             -5.5
H25   -1.777  -2.923  -1.175  -14.8            -6.4             -35.9